Computed bonds broken and formed (isolated molecules, 298.15 K, bond dissociation enthalpies in kJ/mol, ±1.9 kJ/mol):

N#CCNCBr + C (methane) -> CCC#N + NCBr
Broken: C-N in N#CCNCBr 324.1, C-H in C (methane) 438.0
Formed: C-C in CCC#N 350.1, N-H in NCBr 436.0
ΔH = 762.1 - 786.1 = -24.0 kJ/mol

N#CCNCC(N)=O + Br (hydrogen bromide) -> NC(=O)CBr + N#CCN
Broken: C-N in N#CCNCC(N)=O 345.8, Br-H in Br (hydrogen bromide) 364.7
Formed: C-Br in NC(=O)CBr 277.2, N-H in N#CCN 429.6
ΔH = 710.5 - 706.8 = 3.7 kJ/mol

N#CCNCCO + [H][H] (hydrogen) -> N#CCN + CCO (ethanol)
Broken: N-C in N#CCNCCO 365.1, H-H in [H][H] (hydrogen) 435.4
Formed: N-H in N#CCN 429.6, C-H in CCO (ethanol) 426.3
ΔH = 800.5 - 855.9 = -55.4 kJ/mol

NC(=O)CNCC=O + [H][H] (hydrogen) -> CC(N)=O (acetamide) + NCC=O
Broken: C-N in NC(=O)CNCC=O 339.8, H-H in [H][H] (hydrogen) 435.4
Formed: C-H in CC(N)=O (acetamide) 412.2, N-H in NCC=O 421.6
ΔH = 775.2 - 833.8 = -58.6 kJ/mol

NC(=O)CNCCl + N (ammonia) -> NCNCC(N)=O + Cl (hydrogen chloride)
Broken: C-Cl in NC(=O)CNCCl 339.9, N-H in N (ammonia) 448.6
Formed: C-N in NCNCC(N)=O 341.5, Cl-H in Cl (hydrogen chloride) 431.1
ΔH = 788.5 - 772.6 = 15.9 kJ/mol

NC(=O)CNCO + Br (hydrogen bromide) -> NBr + O=CCNCO
Broken: N-C in NC(=O)CNCO 417.5, Br-H in Br (hydrogen bromide) 364.7
Formed: N-Br in NBr 217.8, C-H in O=CCNCO 375.4
ΔH = 782.2 - 593.2 = 189.0 kJ/mol